Heats of reaction, calculated (gas phase, 298.15 K, machine-learned potential, ±0.8 kcal/mol)

reaction: type, ΔH (kcal/mol)
- CN(C)C1CCCCC1C#N + ClCl (chlorine) → CN(C)C1CCCCC1(Cl)C#N + Cl (hydrogen chloride): chlorination of a saturated carbon, -26.1
- CN(C)C1CCCCC1C#N + C (methane) → C#N (hydrogen cyanide) + CC1CCCCC1N(C)C: exchange of groups with methane, 9.4
- CN(C)C1CCCCC1C#N + O (water) → CN(C)C1CCCCC1C(N)=O: addition of water to the C≡N bond, -19.1
- CN(C)C1CCCCC1C#N + ClCl (chlorine) → CN(C)C1(Cl)CCCCC1C#N + Cl (hydrogen chloride): chlorination of a saturated carbon, -36.2
- CN(C)C1CCCCC1C(N)=O + O (water) → CN(C)C1CCCCC1C(=O)O + N (ammonia): hydrolysis of the C(=O)-N bond, 0.4
- CN(C)C1CCCCC1C(N)=O + ClCl (chlorine) → CN(C)C1CC(Cl)CCC1C(N)=O + Cl (hydrogen chloride): chlorination of a saturated carbon, -32.1
- CN(C)C1CCCCC1C(N)=O + ClCl (chlorine) → CN(CCl)C1CCCCC1C(N)=O + Cl (hydrogen chloride): chlorination of a saturated carbon, -32.9
- CN(C)C1CCCCC1C(N)=O + C (methane) → CC1CCCCC1N(C)C + NC=O (formamide): exchange of groups with methane, 10.3
- CN(C)C1CCCCC1C1CC1 + ClCl (chlorine) → CN(C)C1CCC(Cl)CC1C1CC1 + Cl (hydrogen chloride): chlorination of a saturated carbon, -32.4
- CN(C)C1CCCCC1C1CC1 + [H][H] (hydrogen) → CC(C)C1CCCCC1N(C)C: opening of the three-membered ring with hydrogen, -36.8
- CN(C)C1CCCCC1C1CC1 + ClCl (chlorine) → CN(C)C1CCCCC1(Cl)C1CC1 + Cl (hydrogen chloride): chlorination of a saturated carbon, -31.0
- CN(C)C1CCCCC1C1CC1 + [H][H] (hydrogen) → CCCC1CCCCC1N(C)C: opening of the three-membered ring with hydrogen, -36.1
- CN(C)C1CCCCC1C=O + [H][H] (hydrogen) → CN(C)C1CCCCC1CO: hydrogenation of the C=O bond, -18.1
- CN(C)C1CCCCC1C=O + OO (hydrogen peroxide) → CN(C)C1CCCCC1C(=O)O + O (water): oxidation of the C(=O)-H group with hydrogen peroxide, -91.2
- CN(C)C1CCCCC1C=O + O (water) → CN(C)C1CCCCC1C(O)O: hydration of the carbonyl group, -9.8
- CN(C)C1CCCCC1C=O + ClCl (chlorine) → CN(C)C1(Cl)CCCCC1C=O + Cl (hydrogen chloride): chlorination of a saturated carbon, -35.4
- CN(C)C1CCCCC1C=O + CO (methanol) → COC(O)C1CCCCC1N(C)C: addition of methanol to the carbonyl group, -14.3
- CN(C)C1CCCCC1C=O + CN (methylamine) → CN=CC1CCCCC1N(C)C + O (water): imine formation with methylamine, -6.0
- CN(C)C1CCCCC1C=O + ClCl (chlorine) → CN(C)C1CC(Cl)CCC1C=O + Cl (hydrogen chloride): chlorination of a saturated carbon, -32.8
- CN(C)C1CCCCC1C=O + C#N (hydrogen cyanide) → CN(C)C1CCCCC1C(O)C#N: addition of hydrogen cyanide to the carbonyl group, -20.0
- CN(C)C1CCCCC1Cc1ccccc1 + ClCl (chlorine) → CN(C)C1CCCCC1Cc1ccccc1Cl + Cl (hydrogen chloride): chlorination of the aromatic ring, -29.4
- CN(C)C1CCCCC1Cc1ccccc1 + O[N+](=O)[O-] (nitric acid) → CN(C)C1CCCCC1Cc1ccccc1[N+](=O)[O-] + O (water): nitration of the aromatic ring with nitric acid, -29.4
- CN(C)C1CCCCC1Cc1ccccc1 + ClCl (chlorine) → CN(C)C1C(Cl)CCCC1Cc1ccccc1 + Cl (hydrogen chloride): chlorination of a saturated carbon, -29.9
- CN(C)C1CCCCC1Cc1ccccc1 + ClCl (chlorine) → CN(C)C1CC(Cl)CCC1Cc1ccccc1 + Cl (hydrogen chloride): chlorination of a saturated carbon, -33.0
- CN(C)C1CCCCC1Cc1ccccc1 + ClCl (chlorine) → CN(C)C1CCCCC1Cc1cccc(Cl)c1 + Cl (hydrogen chloride): chlorination of the aromatic ring, -30.8
- CN(C)C1CCCCC1Cc1ccccc1 + C (methane) → CC1CCCCC1N(C)C + Cc1ccccc1 (toluene): exchange of groups with methane, 3.6
- CN(C)C1CCCCC1Cc1ccccc1 + O[N+](=O)[O-] (nitric acid) → CN(C)C1CCCCC1Cc1ccc([N+](=O)[O-])cc1 + O (water): nitration of the aromatic ring with nitric acid, -31.6
- CN(C)C1CCCCC1Cl + ClCl (chlorine) → CN(C)C1C(Cl)CCCC1Cl + Cl (hydrogen chloride): chlorination of a saturated carbon, -29.7
- CN(C)C1CCCCC1Cl → CN(C)C1=CCCCC1 + Cl (hydrogen chloride): loss of hydrogen chloride, 10.8
- CN(C)C1CCCCC1Cl → CN(C)C1C=CCCC1 + Cl (hydrogen chloride): loss of hydrogen chloride, 14.5
- CN(C)C1CCCCC1Cl + ClCl (chlorine) → CN(C)C1CCCCC1(Cl)Cl + Cl (hydrogen chloride): chlorination of a saturated carbon, -27.5
- CN(C)C1CCCCC1Cl + O (water) → CN(C)C1CCCCC1O + Cl (hydrogen chloride): exchange of chlorine for hydroxyl, 1.1
- CN(C)C1CCCCC1N + ClCl (chlorine) → CN(CCl)C1CCCCC1N + Cl (hydrogen chloride): chlorination of a saturated carbon, -34.5
- CN(C)C1CCCCC1N + ClCl (chlorine) → CN(C)C1CCC(Cl)CC1N + Cl (hydrogen chloride): chlorination of a saturated carbon, -32.0
- CN(C)C1CCCCC1N(C)C + ClCl (chlorine) → CN(C)C1CCCCC1N(C)CCl + Cl (hydrogen chloride): chlorination of a saturated carbon, -35.7
- CN(C)C1CCCCC1N(C)C + ClCl (chlorine) → CN(C)C1CCCC(Cl)C1N(C)C + Cl (hydrogen chloride): chlorination of a saturated carbon, -30.8
- COC(=O)C1CCCCC1C(=O)O + O (water) → CO (methanol) + O=C(O)C1CCCCC1C(=O)O: hydrolysis of the C(=O)-O bond, 5.1
- COC(=O)C1CCCCC1C(=O)O + ClCl (chlorine) → COC(=O)C1C(Cl)CCCC1C(=O)O + Cl (hydrogen chloride): chlorination of a saturated carbon, -27.9
- COC(=O)C1CCCCC1C(=O)O + CO (methanol) → COC(=O)C1CCCCC1C(=O)OC + O (water): esterification with methanol, -5.1
- COC(=O)C1CCCCC1C(=O)O + CN (methylamine) → CNC(=O)C1CCCCC1C(=O)OC + O (water): condensation of the acid with methylamine, -7.5
- COC(=O)C1CCCCC1C(=O)O + C (methane) → CC1CCCCC1C(=O)O + COC=O (methyl formate): exchange of groups with methane, 9.6
- COC(=O)C1CCCCC1C(=O)O → COC(=O)C1CCCCC1 (methoxycarbonylcyclohexane) + O=C=O (carbon dioxide): loss of carbon dioxide, -4.5
- COC(=O)C1CCCCC1C(=O)O + ClCl (chlorine) → COC(=O)C1CCC(Cl)CC1C(=O)O + Cl (hydrogen chloride): chlorination of a saturated carbon, -31.3
- COC(=O)C1CCCCC1C(=O)O + C (methane) → COC(=O)C1CCCCC1C + O=CO (formic acid): exchange of groups with methane, 9.7
- COC(=O)C1CCCCC1C(C)(C)C + O (water) → CC(C)(C)C1CCCCC1C(=O)O + CO (methanol): hydrolysis of the C(=O)-O bond, 5.5
- COC(=O)C1CCCCC1C(C)(C)C + ClCl (chlorine) → COC(=O)C1CCC(Cl)CC1C(C)(C)C + Cl (hydrogen chloride): chlorination of a saturated carbon, -32.8
- COC(=O)C1CCCCC1C(C)(C)C + C (methane) → CC(C)C (isobutane) + COC(=O)C1CCCCC1C: exchange of groups with methane, -0.3
- COC(=O)C1CCCCC1C(C)(C)C + ClCl (chlorine) → COC(=O)C1(Cl)CCCCC1C(C)(C)C + Cl (hydrogen chloride): chlorination of a saturated carbon, -26.7
- COC(=O)C1CCCCC1C(C)(C)C + C (methane) → CC1CCCCC1C(C)(C)C + COC=O (methyl formate): exchange of groups with methane, 11.3
- COC(=O)C1CCCCC1C(C)C + O (water) → CC(C)C1CCCCC1C(=O)O + CO (methanol): hydrolysis of the C(=O)-O bond, 5.2
- COC(=O)C1CCCCC1C(C)C + ClCl (chlorine) → COC(=O)C1(Cl)CCCCC1C(C)C + Cl (hydrogen chloride): chlorination of a saturated carbon, -26.5
- COC(=O)C1CCCCC1C(C)C + ClCl (chlorine) → COC(=O)C1CCC(Cl)CC1C(C)C + Cl (hydrogen chloride): chlorination of a saturated carbon, -31.6
- COC(=O)C1CCCCC1C(C)C + C (methane) → CC (ethane) + CCC1CCCCC1C(=O)OC: exchange of groups with methane, 3.2
- COC(=O)C1CCCCC1C=O + C (methane) → CC1CCCCC1C=O + COC=O (methyl formate): exchange of groups with methane, 10.1
- COC(=O)C1CCCCC1C=O + [H][H] (hydrogen) → COC(=O)C1CCCCC1CO: hydrogenation of the C=O bond, -17.1
- COC(=O)C1CCCCC1C=O + O (water) → COC(=O)C1CCCCC1C(O)O: hydration of the carbonyl group, -7.5
- COC(=O)C1CCCCC1C=O + NO (hydroxylamine) → COC(=O)C1CCCCC1C=NO + O (water): oxime formation, -12.3
- COC(=O)C1CCCCC1C=O + CO (methanol) → COC(=O)C1CCCCC1C(O)OC: addition of methanol to the carbonyl group, -13.0
- COC(=O)C1CCCCC1C=O + ClCl (chlorine) → COC(=O)C1CC(Cl)CCC1C=O + Cl (hydrogen chloride): chlorination of a saturated carbon, -30.7
- COC(=O)C1CCCCC1C=O + ClCl (chlorine) → O=CC1CCCCC1C(=O)OCCl + Cl (hydrogen chloride): chlorination of a saturated carbon, -27.2
- COC(=O)C1CCCCC1C=O + C#N (hydrogen cyanide) → COC(=O)C1CCCCC1C(O)C#N: addition of hydrogen cyanide to the carbonyl group, -12.9